**Conformers (computed, gas phase, atoms numbered as in the SMILES, hydrogens last, machine-learned potential, ±0.1 kcal/mol)**

CCCC(=O)SC[C@@H]1CO1

conformer  shape                                                                                      energy above the lowest (kcal/mol)
1          C1-C2-C3-C4 67°; C2-C3-C4-O5 34°; C3-C4-S6-C7 -175°; C4-S6-C7-C8 85°; S6-C7-C8-C9 -99°     0.00
2          C1-C2-C3-C4 -67°; C2-C3-C4-O5 -44°; C3-C4-S6-C7 177°; C4-S6-C7-C8 81°; S6-C7-C8-C9 146°    0.34
3          C1-C2-C3-C4 67°; C2-C3-C4-O5 42°; C3-C4-S6-C7 -177°; C4-S6-C7-C8 79°; S6-C7-C8-C9 146°     0.37
4          C1-C2-C3-C4 66°; C2-C3-C4-O5 28°; C3-C4-S6-C7 -176°; C4-S6-C7-C8 -83°; S6-C7-C8-C9 -91°    0.39
5          C1-C2-C3-C4 -180°; C2-C3-C4-O5 -2°; C3-C4-S6-C7 -179°; C4-S6-C7-C8 87°; S6-C7-C8-C9 -100°  0.44

O=C/C=C/C=C/CO

conformer  shape                                                                     energy above the lowest (kcal/mol)
1          O1-C2-C3-C4 180°; C3-C4-C5-C6 -180°; C5-C6-C7-O8 122°; C6-C7-O8-H16 -59°  0.00
2          O1-C2-C3-C4 180°; C3-C4-C5-C6 -179°; C5-C6-C7-O8 6°; C6-C7-O8-H16 67°     0.02
3          O1-C2-C3-C4 -180°; C3-C4-C5-C6 -180°; C5-C6-C7-O8 0°; C6-C7-O8-H16 -180°  0.08
4          O1-C2-C3-C4 179°; C3-C4-C5-C6 180°; C5-C6-C7-O8 128°; C6-C7-O8-H16 171°   0.89
5          O1-C2-C3-C4 180°; C3-C4-C5-C6 180°; C5-C6-C7-O8 118°; C6-C7-O8-H16 70°    1.33

O=C/C=C/C=C\CO

conformer  shape                                                                      energy above the lowest (kcal/mol)
1          O1-C2-C3-C4 -179°; C3-C4-C5-C6 -180°; C5-C6-C7-O8 122°; C6-C7-O8-H16 -58°  0.00
2          O1-C2-C3-C4 -180°; C3-C4-C5-C6 180°; C5-C6-C7-O8 38°; C6-C7-O8-H16 58°     0.69
3          O1-C2-C3-C4 179°; C3-C4-C5-C6 177°; C5-C6-C7-O8 137°; C6-C7-O8-H16 173°    0.74
4          O1-C2-C3-C4 180°; C3-C4-C5-C6 179°; C5-C6-C7-O8 102°; C6-C7-O8-H16 58°     1.19
5          O1-C2-C3-C4 -1°; C3-C4-C5-C6 -179°; C5-C6-C7-O8 -124°; C6-C7-O8-H16 61°    1.56

C=C/C(C)=C/[Si](C)(C)C

conformer  shape                                 energy above the lowest (kcal/mol)
1          C1-C2-C3-C4 0°; C3-C5-Si6-C7 -180°    0.00
2          C1-C2-C3-C4 146°; C3-C5-Si6-C7 -178°  2.99

C=C/C(C)=C\[Si](C)(C)C

conformer  shape                               energy above the lowest (kcal/mol)
1          C1-C2-C3-C4 0°; C3-C5-Si6-C7 -61°   0.00
2          C1-C2-C3-C4 127°; C3-C5-Si6-C7 88°  3.51

NCc1cc(F)c(C(N)=O)o1

conformer  shape                                                                     energy above the lowest (kcal/mol)
1          H12-N1-C2-C3 -61°; N1-C2-C3-C4 -118°; C5-C7-C8-N9 0°; C7-C8-N9-H17 -178°  0.00
2          H12-N1-C2-C3 169°; N1-C2-C3-C4 -16°; C5-C7-C8-N9 1°; C7-C8-N9-H17 -176°   0.45
3          H12-N1-C2-C3 60°; N1-C2-C3-C4 110°; C5-C7-C8-N9 179°; C7-C8-N9-H17 -10°   0.49
4          H12-N1-C2-C3 177°; N1-C2-C3-C4 115°; C5-C7-C8-N9 -1°; C7-C8-N9-H17 -180°  1.00